Conformers of Cc1cnnc2c1C[C@H](N(N)C(=O)O)C[C@]2(Cl)[C@H](C)Cl (computed, gas phase, atoms numbered as in the SMILES, hydrogens last, from a machine-learned potential, ±0.1 kcal/mol)

{"conformer": "1", "shape": "C8-C9-N10-N11 -66°; C9-N10-N11-H28 127°; C9-N10-C12-O13 -164°; N10-C12-O14-H30 178°; C15-C16-C18-C19 53°", "energy_above_the_lowest_kcal_per_mol": 0.00}
{"conformer": "2", "shape": "C8-C9-N10-N11 -61°; C9-N10-N11-H28 130°; C9-N10-C12-O13 165°; N10-C12-O14-H30 -179°; C15-C16-C18-C19 53°", "energy_above_the_lowest_kcal_per_mol": 0.04}
{"conformer": "3", "shape": "C8-C9-N10-N11 -63°; C9-N10-N11-H28 -116°; C9-N10-C12-O13 -4°; N10-C12-O14-H30 180°; C15-C16-C18-C19 54°", "energy_above_the_lowest_kcal_per_mol": 0.77}
{"conformer": "4", "shape": "C8-C9-N10-N11 -75°; C9-N10-N11-H28 -74°; C9-N10-C12-O13 14°; N10-C12-O14-H30 4°; C15-C16-C18-C19 54°", "energy_above_the_lowest_kcal_per_mol": 1.93}
{"conformer": "5", "shape": "C8-C9-N10-N11 110°; C9-N10-N11-H28 121°; C9-N10-C12-O13 -2°; N10-C12-O14-H30 180°; C15-C16-C18-C19 53°", "energy_above_the_lowest_kcal_per_mol": 2.20}